# Bond lengths and angles of O=C(Oc1nn[nH]n1)[C@]12C[C@@H]([N+](=O)[O-])[C@H](O)C[C@H]1CCCO2, calculated (gas phase, atoms numbered as in the SMILES, hydrogens last)

bond	length (Å)
O1=C2	1.194
C2-O3	1.376
O3-C4	1.351
C4:N5	1.344
N5:N6	1.309
N6:N7	1.318
N7:N8	1.323
C2-C9	1.532
C9-C10	1.530
C10-C11	1.519
C11-N12	1.510
N12=O13	1.217
N12-O14	1.221
C11-C15	1.522
C15-O16	1.427
C15-C17	1.519
C17-C18	1.529
C18-C19	1.531
C19-C20	1.527
C20-C21	1.516
C21-O22	1.429
N8:C4	1.319
C18-C9	1.535
O22-C9	1.410

angle	value (degrees)
O1-C2-O3	122.9
O1-C2-C9	126.6
O3-C2-C9	110.4
C2-O3-C4	114.8
O3-C4-N5	122.7
O3-C4-N8	123.1
N5-C4-N8	114.1
C4-N5-N6	105.3
N5-N6-N7	105.7
N6-N7-N8	115.2
N7-N8-C4	99.7
C2-C9-C10	105.4
C2-C9-C18	109.7
C2-C9-O22	111.4